Calculated acidities (gas phase, 298.15 K, machine-learned potential, ±0.5 kcal/mol):

**CCCCC(C)C#N**

ion formed,atom,deprotonation enthalpy (kcal/mol)
CCCC[C-](C)C#N,C,376.1

**SCC=NCCc1ccccc1**

ion formed,atom,deprotonation enthalpy (kcal/mol)
[S-]CC=NCCc1ccccc1,S,346.9

**COC(=O)n1nnc([Si](C)(CNO)CC(=O)OCO)n1**

ion formed,atom,deprotonation enthalpy (kcal/mol)
COC(=O)n1nnc([Si](C)([CH-]C(=O)OCO)CNO)n1,C,341.1
COC(=O)n1nnc([Si](C)(C[N-]O)CC(=O)OCO)n1,N,369.9

**CC(C)C(=S)CS(C)(=O)=O**

ion formed,atom,deprotonation enthalpy (kcal/mol)
CC(C)C(=S)[CH-]S(C)(=O)=O,C,328.4
[CH2-]S(=O)(=O)CC(=S)C(C)C,C,356.9

**O=C1C(B(O)O)CCC1C1CO1**

ion formed,atom,deprotonation enthalpy (kcal/mol)
O=C1[C-](B(O)O)CCC1C1CO1,C,339.9
O=C1[C-](C2CO2)CCC1B(O)O,C,345.0
O=C1C(B([O-])O)CCC1C1CO1,O,350.1

**COP(=O)(OC)C1CC(C#N)CO1**

ion formed,atom,deprotonation enthalpy (kcal/mol)
COP(=O)(OC)C1C[C-](C#N)CO1,C,362.3

**CC(C)c1cc(CO)n[nH]1**

ion formed,atom,deprotonation enthalpy (kcal/mol)
CC(C)c1cc(CO)n[n-]1,N,346.4
CC(C)c1cc(C[O-])n[nH]1,O,376.3